Reaction enthalpies from bond strengths (calculated, isolated molecules, 298.15 K, bond dissociation enthalpies in kJ/mol, machine-learned potential, ±1.9 kJ/mol)

C#CCC(O)C=CN + chlorine (ClCl) -> hydrogen chloride (Cl) + C#CC(Cl)C(O)C=CN: ΔH -111.7 kJ/mol
  broken: H-C in C#CCC(O)C=CN 380.6, Cl-Cl in chlorine (ClCl) 242.0
  formed: H-Cl in hydrogen chloride (Cl) 431.1, C-Cl in C#CC(Cl)C(O)C=CN 303.2

C=CC(O)Br + hydrogen ([H][H]) -> hydrogen bromide (Br) + allyl alcohol (C=CCO): ΔH -38.7 kJ/mol
  broken: Br-C in C=CC(O)Br 223.4, H-H in hydrogen ([H][H]) 435.4
  formed: Br-H in hydrogen bromide (Br) 364.7, C-H in allyl alcohol (C=CCO) 332.8

C=CC(O)C#CC + hydrogen chloride (Cl) -> CC#CCl + allyl alcohol (C=CCO): ΔH 69.7 kJ/mol
  broken: C-C in C=CC(O)C#CC 430.2, Cl-H in hydrogen chloride (Cl) 431.1
  formed: C-Cl in CC#CCl 458.8, C-H in allyl alcohol (C=CCO) 332.8

C=CC(O)C#N + chloromethane (CCl) -> C=CC(C)(O)C#N + hydrogen chloride (Cl): ΔH -52.2 kJ/mol
  broken: C-H in C=CC(O)C#N 314.9, C-Cl in chloromethane (CCl) 349.7
  formed: C-C in C=CC(C)(O)C#N 285.7, H-Cl in hydrogen chloride (Cl) 431.1